# Tautomeric equilibria (computed, gas phase, 298.15 K, ±0.5 kcal/mol)

{"tautomer_a": "CC1C=C(O)N(CN)CC1", "tautomer_b": "CC1CCN(CN)C(=O)C1", "delta_h_a_to_b_kcal_per_mol": -23.0, "delta_g_a_to_b_kcal_per_mol": -23.8}
{"tautomer_a": "CC1C=C(O)N(Cc2ccccc2)CC1", "tautomer_b": "CC1CCN(Cc2ccccc2)C(=O)C1", "delta_h_a_to_b_kcal_per_mol": -24.8, "delta_g_a_to_b_kcal_per_mol": -24.9}
{"tautomer_a": "CC1C=C(O)N(N(C)C)CC1", "tautomer_b": "CC1CCN(N(C)C)C(=O)C1", "delta_h_a_to_b_kcal_per_mol": -19.8, "delta_g_a_to_b_kcal_per_mol": -20.6}
{"tautomer_a": "CC1C=C(O)N(N)CC1", "tautomer_b": "CC1CCN(N)C(=O)C1", "delta_h_a_to_b_kcal_per_mol": -22.0, "delta_g_a_to_b_kcal_per_mol": -23.1}
{"tautomer_a": "CC1C=C(O)N(S)CC1", "tautomer_b": "CC1CCN(S)C(=O)C1", "delta_h_a_to_b_kcal_per_mol": -18.8, "delta_g_a_to_b_kcal_per_mol": -19.4}
{"tautomer_a": "CC1CCN=C(O)C1", "tautomer_b": "CC1CCNC(=O)C1", "delta_h_a_to_b_kcal_per_mol": -9.4, "delta_g_a_to_b_kcal_per_mol": -9.7}
{"tautomer_a": "CC1C=C(O)NCC1", "tautomer_b": "CC1CCNC(=O)C1", "delta_h_a_to_b_kcal_per_mol": -22.2, "delta_g_a_to_b_kcal_per_mol": -22.3}
{"tautomer_a": "CCC1C=C(O)N(Br)CC1", "tautomer_b": "CCC1CCN(Br)C(=O)C1", "delta_h_a_to_b_kcal_per_mol": -19.9, "delta_g_a_to_b_kcal_per_mol": -20.1}
{"tautomer_a": "CCC1C=C(O)N(C#N)CC1", "tautomer_b": "CCC1CCN(C#N)C(=O)C1", "delta_h_a_to_b_kcal_per_mol": -19.4, "delta_g_a_to_b_kcal_per_mol": -19.3}